Tautomeric equilibria, computed (gas phase, 298.15 K, from a machine-learned potential, ±0.7 kcal/mol)

{"tautomer_a": "C=C(O)Oc1cc(Cc2ccccc2)ccn1", "tautomer_b": "CC(=O)Oc1cc(Cc2ccccc2)ccn1", "delta_h_a_to_b_kcal_per_mol": -20.5, "delta_g_a_to_b_kcal_per_mol": -21.7}